Enthalpies of isomers, computed (gas phase, 298.15 K)

**C15H20N4O3 (±0.3 kcal/mol)**

isomer	enthalpy above the lowest of these (kcal/mol)
C[C@@H](Oc1ncc2nonc2n1)O[C@H]1CCC[C@@H]2CCC[C@@H]21	1.4
C[C@@H](Oc1ncc2nonc2n1)O[C@@H]1CCC[C@@H]2CCC[C@@H]21	1.3
C[C@@H](Oc1ncc2nonc2n1)O[C@@H]1CCC[C@H]2CCC[C@@H]21	0.2
C[C@@H](Oc1ncc2nonc2n1)O[C@@H]1CCC[C@H]2CCC[C@H]21	0.0

**C10H17NO (±0.2 kcal/mol)**

isomer	enthalpy above the lowest of these (kcal/mol)
C=C[C@@H](C)C[C@@H](C=C)NC(C)=O	0.0
C=C[C@@H](C)C[C@H](C=C)NC(C)=O	0.0

**C12H11ClOS (±0.7 kcal/mol)**

isomer	enthalpy above the lowest of these (kcal/mol)
CC#CCSC(=O)Cc1ccc(Cl)cc1	1.6
CC#CCC(=O)SCc1ccc(Cl)cc1	0.0

**C12H15N3O (±0.3 kcal/mol)**

isomer	enthalpy above the lowest of these (kcal/mol)
O=C(Nc1ccccn1)[C@@H]1CCC[C@H]2N[C@H]21	2.9
O=C(Nc1ccccn1)[C@@H]1CCC[C@@H]2N[C@@H]21	0.0

**C6H8OS (±0.18 kcal/mol)**

isomer	enthalpy above the lowest of these (kcal/mol)
C#C[C@@H](C=C)[S@@](C)=O	0.5
C#C[C@@H](C=C)[S@](C)=O	0.0

**C6H11BO3 (±0.2 kcal/mol)**

isomer	enthalpy above the lowest of these (kcal/mol)
CC(=O)C/C=C\CB(O)O	0.3
CC(=O)C/C=C/CB(O)O	0.0

**C17H20N4O2 (±0.3 kcal/mol)**

isomer	enthalpy above the lowest of these (kcal/mol)
CC(=O)N[C@@H]1CCC[C@](O)(/C=C\c2nccc3cnccc23)N1	4.2
CC(=O)N[C@@H]1CCC[C@@](O)(/C=C/c2nccc3cnccc23)N1	0.7
CC(=O)N[C@@H]1CCC[C@@](O)(/C=C\c2nccc3cnccc23)N1	0.4
CC(=O)N[C@@H]1CCC[C@](O)(/C=C/c2nccc3cnccc23)N1	0.0

**C9H17N (±0.5 kcal/mol)**

isomer	enthalpy above the lowest of these (kcal/mol)
CC(C)CC#CCN(C)C	43.6
CN(C)C#CCC(C)(C)C	43.5
C=CC[C@@H]1N[C@H]1C(C)(C)C	29.7
CC(C)C/C=N/CC1CC1	27.1
CCC/C(=N\C)C1CCC1	26.7
CCN1CC[C@@H](C2CC2)C1	25.1
CC(C)/C=C/C=C/N(C)C	24.6
CC[C@@H]1CCN(C2CC2)C1	24.3
C1CNCC[C@@H]2CC[C@H]2C1	20.4
N[C@@H]1CCC[C@H](C2CC2)C1	10.0
C=CC1(CN)CCCCC1	7.1
CN[C@@H]1C[C@H]2CCC[C@H]2C1	0.0